Relaxed molecules: calculated positions (Å); atoms in the order of the SMILES, hydrogens last

**CC(=O)O/C(C)=N/O**

Double bonds: C2=O3, C5=N7

C1: at (-2.039, 1.460, 1.115)
C2: at (-1.225, 0.334, 0.564)
O3: at (-1.465, -0.836, 0.658)
O4: at (-0.132, 0.816, -0.095)
C5: at (0.726, -0.144, -0.605)
C6: at (1.468, -1.023, 0.338)
N7: at (0.835, -0.108, -1.870)
O8: at (1.786, -1.050, -2.291)
H9: at (-2.376, 2.097, 0.299)
H10: at (-1.424, 2.069, 1.775)
H11: at (-2.889, 1.059, 1.653)
H12: at (1.109, -2.046, 0.247)
H13: at (2.526, -1.010, 0.088)
H14: at (1.322, -0.689, 1.361)
H15: at (1.778, -0.927, -3.242)

**OCCSSCc1ccco1**

Aromatic bonds: C7:C8, C7:O11, C8:C9, C9:C10, C10:O11

O1: at (-1.423, 1.603, 0.636)
C2: at (-0.742, 2.502, -0.212)
C3: at (0.683, 2.757, 0.235)
S4: at (1.644, 1.225, 0.429)
S5: at (1.726, 0.470, -1.451)
C6: at (0.260, -0.627, -1.579)
C7: at (0.087, -1.546, -0.438)
C8: at (-0.921, -1.708, 0.460)
C9: at (-0.507, -2.760, 1.340)
C10: at (0.716, -3.147, 0.907)
O11: at (1.096, -2.419, -0.178)
H12: at (-0.815, 0.878, 0.831)
H13: at (-1.300, 3.437, -0.193)
H14: at (-0.733, 2.142, -1.246)
H15: at (1.200, 3.414, -0.462)
H16: at (0.699, 3.206, 1.230)
H17: at (-0.645, -0.036, -1.700)
H18: at (0.447, -1.174, -2.505)
H19: at (-1.844, -1.155, 0.479)
H20: at (-1.045, -3.167, 2.176)
H21: at (1.417, -3.889, 1.241)

**COC(=O)CC[C@@H](Br)OC**

Double bond: C3=O4

C1: at (-2.478, 2.580, -1.326)
O2: at (-1.802, 2.240, -0.110)
C3: at (-1.270, 1.011, -0.092)
O4: at (-1.347, 0.239, -1.017)
C5: at (-0.589, 0.735, 1.221)
C6: at (0.022, -0.652, 1.298)
C7: at (1.162, -0.905, 0.341)
Br8: at (2.651, 0.393, 0.727)
O9: at (1.595, -2.190, 0.507)
C10: at (2.483, -2.636, -0.506)
H11: at (-2.861, 3.583, -1.174)
H12: at (-1.784, 2.555, -2.161)
H13: at (-3.288, 1.882, -1.514)
H14: at (0.160, 1.509, 1.385)
H15: at (-1.336, 0.858, 2.007)
H16: at (-0.736, -1.402, 1.064)
H17: at (0.381, -0.843, 2.308)
H18: at (0.916, -0.675, -0.693)
H19: at (2.036, -2.505, -1.493)
H20: at (2.660, -3.690, -0.319)
H21: at (3.424, -2.087, -0.456)